# Bond strengths, computed (gas phase, 298.15 K, machine-learned potential, ±0.6 kcal/mol)

## CCc1c[nH]c2cc(SC)ccc12

| bond | radicals formed | bond dissociation enthalpy (kcal/mol) |
| --- | --- | --- |
| C-S | CCc1c[nH]c2cc([S])ccc12 + [CH3] | 64.3 |
| C-C | [CH3] + [CH2]c1c[nH]c2cc(SC)ccc12 | 76.8 |
| C-S | CCc1c[nH]c2c[c]ccc12 + C[S] | 86.4 |
| C-H | C[CH]c1c[nH]c2cc(SC)ccc12 + [H] | 87.2 |
| N-H | CCC1=C[N]c2cc(SC)ccc21 + [H] | 88.2 |
| C-H | [CH2]Sc1ccc2c(CC)c[nH]c2c1 + [H] | 93.3 |
| C-H | [CH2]Cc1c[nH]c2cc(SC)ccc12 + [H] | 101.4 |
| C-C | [CH2]C + CSc1ccc2[c]c[nH]c2c1 | 109.4 |
| C-H | CCc1c[nH]c2cc(SC)c[c]c12 + [H] | 112.8 |
| C-H | CCc1c[nH]c2cc(SC)[c]cc12 + [H] | 112.8 |
| C-H | CCc1c[nH]c2[c]c(SC)ccc12 + [H] | 113.0 |
| C-H | CCc1[c][nH]c2cc(SC)ccc12 + [H] | 119.2 |

## CCc1ccc2c(Br)c[nH]c2c1

| bond | radicals formed | bond dissociation enthalpy (kcal/mol) |
| --- | --- | --- |
| C-C | [CH3] + [CH2]c1ccc2c(Br)c[nH]c2c1 | 76.7 |
| C-H | C[CH]c1ccc2c(Br)c[nH]c2c1 + [H] | 86.5 |
| C-Br | CCc1ccc2[c]c[nH]c2c1 + [Br] | 87.9 |
| N-H | CCc1ccc2c(c1)[N]C=C2Br + [H] | 88.5 |
| C-H | [CH2]Cc1ccc2c(Br)c[nH]c2c1 + [H] | 101.6 |
| C-C | [CH2]C + Brc1c[nH]c2c[c]ccc12 | 102.4 |
| C-H | CCc1[c]cc2c(Br)c[nH]c2c1 + [H] | 113.1 |
| C-H | CCc1[c]c2[nH]cc(Br)c2cc1 + [H] | 113.6 |
| C-H | CCc1c[c]c2c(Br)c[nH]c2c1 + [H] | 114.0 |
| C-H | CCc1ccc2c(Br)[c][nH]c2c1 + [H] | 120.7 |

## CCc1ccc2c(C#N)c[nH]c2c1

| bond | radicals formed | bond dissociation enthalpy (kcal/mol) |
| --- | --- | --- |
| C-C | [CH3] + [CH2]c1ccc2c(C#N)c[nH]c2c1 | 77.1 |
| C-H | C[CH]c1ccc2c(C#N)c[nH]c2c1 + [H] | 86.7 |
| N-H | CCc1ccc2c(c1)[N]C=C2C#N + [H] | 92.1 |
| C-H | [CH2]Cc1ccc2c(C#N)c[nH]c2c1 + [H] | 101.6 |
| C-C | [CH2]C + N#Cc1c[nH]c2c[c]ccc12 | 102.7 |
| C-H | CCc1[c]cc2c(C#N)c[nH]c2c1 + [H] | 113.2 |
| C-H | CCc1[c]c2[nH]cc(C#N)c2cc1 + [H] | 113.9 |
| C-H | CCc1c[c]c2c(C#N)c[nH]c2c1 + [H] | 114.2 |
| C-H | CCc1ccc2c(C#N)[c][nH]c2c1 + [H] | 120.6 |
| C-C | CCc1ccc2[c]c[nH]c2c1 + [C]#N | 143.3 |